Calculated bond dissociation enthalpies (gas phase, 298.15 K, machine-learned potential, ±2 kJ/mol):

C=CC(CN)N=C=O

{"bond": "C-H", "radicals_formed": "[CH]=CC(CN)N=C=O + hydrogen atom ([H])", "bond_dissociation_enthalpy_kj_per_mol": 465.9}
{"bond": "C-H", "radicals_formed": "C=[C]C(CN)N=C=O + hydrogen atom ([H])", "bond_dissociation_enthalpy_kj_per_mol": 451.2}
{"bond": "N-H", "radicals_formed": "C=CC(C[NH])N=C=O + hydrogen atom ([H])", "bond_dissociation_enthalpy_kj_per_mol": 417.2}
{"bond": "C-C", "radicals_formed": "vinyl radical ([CH]=C) + NC[CH]N=C=O", "bond_dissociation_enthalpy_kj_per_mol": 389.1}
{"bond": "C-H", "radicals_formed": "C=CC([CH]N)N=C=O + hydrogen atom ([H])", "bond_dissociation_enthalpy_kj_per_mol": 387.0}
{"bond": "C-N", "radicals_formed": "[CH2]C(C=C)N=C=O + amino radical ([NH2])", "bond_dissociation_enthalpy_kj_per_mol": 369.0}
{"bond": "C-N", "radicals_formed": "C=C[CH]CN + [N]=C=O", "bond_dissociation_enthalpy_kj_per_mol": 331.8}
{"bond": "C-H", "radicals_formed": "C=C[C](CN)N=C=O + hydrogen atom ([H])", "bond_dissociation_enthalpy_kj_per_mol": 326.6}
{"bond": "C-C", "radicals_formed": "C=C[CH]N=C=O + [CH2]N", "bond_dissociation_enthalpy_kj_per_mol": 270.1}

C=Cc1ccc(S)cc1

{"bond": "C-C", "radicals_formed": "vinyl radical ([CH]=C) + Sc1cc[c]cc1", "bond_dissociation_enthalpy_kj_per_mol": 488.1}
{"bond": "C-H", "radicals_formed": "C=Cc1c[c]c(S)cc1 + hydrogen atom ([H])", "bond_dissociation_enthalpy_kj_per_mol": 472.3}
{"bond": "C-H", "radicals_formed": "C=Cc1[c]cc(S)cc1 + hydrogen atom ([H])", "bond_dissociation_enthalpy_kj_per_mol": 472.2}
{"bond": "C-H", "radicals_formed": "[CH]=Cc1ccc(S)cc1 + hydrogen atom ([H])", "bond_dissociation_enthalpy_kj_per_mol": 464.3}
{"bond": "C-H", "radicals_formed": "C=[C]c1ccc(S)cc1 + hydrogen atom ([H])", "bond_dissociation_enthalpy_kj_per_mol": 429.9}
{"bond": "C-S", "radicals_formed": "C=Cc1cc[c]cc1 + sulfanyl radical ([SH])", "bond_dissociation_enthalpy_kj_per_mol": 368.7}
{"bond": "S-H", "radicals_formed": "C=Cc1ccc([S])cc1 + hydrogen atom ([H])", "bond_dissociation_enthalpy_kj_per_mol": 331.6}

CC(=O)CC(=N)OCCc1ccccc1

{"bond": "C-H", "radicals_formed": "CC(=O)CC(=N)OCCc1cc[c]cc1 + hydrogen atom ([H])", "bond_dissociation_enthalpy_kj_per_mol": 472.8}
{"bond": "C-H", "radicals_formed": "CC(=O)CC(=N)OCCc1[c]cccc1 + hydrogen atom ([H])", "bond_dissociation_enthalpy_kj_per_mol": 471.9}
{"bond": "C-H", "radicals_formed": "CC(=O)CC(=N)OCCc1c[c]ccc1 + hydrogen atom ([H])", "bond_dissociation_enthalpy_kj_per_mol": 470.9}
{"bond": "C-C", "radicals_formed": "[CH2]COC(=N)CC(C)=O + phenyl radical ([c]1ccccc1)", "bond_dissociation_enthalpy_kj_per_mol": 440.1}
{"bond": "C-O", "radicals_formed": "CC(=O)C[C]=N + [O]CCc1ccccc1", "bond_dissociation_enthalpy_kj_per_mol": 414.4}
{"bond": "C-H", "radicals_formed": "CC(=O)CC(=N)O[CH]Cc1ccccc1 + hydrogen atom ([H])", "bond_dissociation_enthalpy_kj_per_mol": 412.1}
{"bond": "N-H", "radicals_formed": "CC(=O)CC(=[N])OCCc1ccccc1 + hydrogen atom ([H])", "bond_dissociation_enthalpy_kj_per_mol": 408.2}
{"bond": "C-H", "radicals_formed": "[CH2]C(=O)CC(=N)OCCc1ccccc1 + hydrogen atom ([H])", "bond_dissociation_enthalpy_kj_per_mol": 401.1}
{"bond": "C-H", "radicals_formed": "CC(=O)CC(=N)OC[CH]c1ccccc1 + hydrogen atom ([H])", "bond_dissociation_enthalpy_kj_per_mol": 379.2}
{"bond": "C-H", "radicals_formed": "CC(=O)[CH]C(=N)OCCc1ccccc1 + hydrogen atom ([H])", "bond_dissociation_enthalpy_kj_per_mol": 376.0}
{"bond": "C-C", "radicals_formed": "[CH2]C(C)=O + N=[C]OCCc1ccccc1", "bond_dissociation_enthalpy_kj_per_mol": 370.8}
{"bond": "C-C", "radicals_formed": "methyl radical ([CH3]) + N=C(C[C]=O)OCCc1ccccc1", "bond_dissociation_enthalpy_kj_per_mol": 361.1}
{"bond": "C-O", "radicals_formed": "CC(=O)CC(=N)[O] + [CH2]Cc1ccccc1", "bond_dissociation_enthalpy_kj_per_mol": 344.5}
{"bond": "C-C", "radicals_formed": "[CH2]OC(=N)CC(C)=O + benzyl radical ([CH2]c1ccccc1)", "bond_dissociation_enthalpy_kj_per_mol": 329.0}
{"bond": "C-C", "radicals_formed": "acetyl radical (C[C]=O) + [CH2]C(=N)OCCc1ccccc1", "bond_dissociation_enthalpy_kj_per_mol": 325.6}

CC(C)(C)C1COC(O)C1

{"bond": "O-H", "radicals_formed": "CC(C)(C)C1COC([O])C1 + hydrogen atom ([H])", "bond_dissociation_enthalpy_kj_per_mol": 444.1}
{"bond": "C-H", "radicals_formed": "[CH2]C(C)(C)C1COC(O)C1 + hydrogen atom ([H])", "bond_dissociation_enthalpy_kj_per_mol": 424.2}
{"bond": "C-H", "radicals_formed": "CC(C)(C)C1[CH]C(O)OC1 + hydrogen atom ([H])", "bond_dissociation_enthalpy_kj_per_mol": 414.9}
{"bond": "C-O", "radicals_formed": "CC(C)(C)C1C[CH]OC1 + hydroxyl radical ([OH])", "bond_dissociation_enthalpy_kj_per_mol": 414.3}
{"bond": "C-H", "radicals_formed": "CC(C)(C)C1CO[C](O)C1 + hydrogen atom ([H])", "bond_dissociation_enthalpy_kj_per_mol": 402.5}
{"bond": "C-H", "radicals_formed": "CC(C)(C)[C]1COC(O)C1 + hydrogen atom ([H])", "bond_dissociation_enthalpy_kj_per_mol": 400.8}
{"bond": "C-H", "radicals_formed": "CC(C)(C)C1[CH]OC(O)C1 + hydrogen atom ([H])", "bond_dissociation_enthalpy_kj_per_mol": 393.7}
{"bond": "C-C", "radicals_formed": "methyl radical ([CH3]) + C[C](C)C1COC(O)C1", "bond_dissociation_enthalpy_kj_per_mol": 361.8}
{"bond": "C-C", "radicals_formed": "tert-butyl radical (C[C](C)C) + OC1C[CH]CO1", "bond_dissociation_enthalpy_kj_per_mol": 350.2}